Acidities, calculated (gas phase, 298.15 K, machine-learned potential, ±2 kJ/mol)

**CC(C)(C)c1cccc(C=CCO)c1**

ion formed: atom, deprotonation enthalpy (kJ/mol)
- CC(C)(C)c1cccc(C=CC[O-])c1: O, 1537.1

**CC(C)(C)c1cccc(C=CCS)c1**

- CC(C)(C)c1cccc(C=CC[S-])c1: S, 1445.8